# Reaction thermochemistry, computed (isolated molecules, 298.15 K, ±3 kJ/mol)

{"reaction": "OB(O)C1CCC(C2CCC2)C1 + ClCl ⇌ OB(O)C1(Cl)CCC(C2CCC2)C1 + Cl", "type": "chlorination of a saturated carbon", "delta_h_kj_per_mol": -149}
{"reaction": "OB(O)C1CCC(F)C1 + ClCl ⇌ OB(O)C1CCC(F)(Cl)C1 + Cl", "type": "chlorination of a saturated carbon", "delta_h_kj_per_mol": -117}
{"reaction": "OB(O)C1CCCC1 + ClCl ⇌ OB(O)C1(Cl)CCCC1 + Cl", "type": "chlorination of a saturated carbon", "delta_h_kj_per_mol": -149}
{"reaction": "OC1CCC(C2CC2)C1 + ClCl ⇌ OC1(Cl)CCC(C2CC2)C1 + Cl", "type": "chlorination of a saturated carbon", "delta_h_kj_per_mol": -150}
{"reaction": "OC1CCC(F)C1 ⇌ O=C1CCC(F)C1 + [H][H]", "type": "loss of hydrogen from the alcohol", "delta_h_kj_per_mol": 54}
{"reaction": "OC1CCC(OC(F)(F)F)C1 + ClCl ⇌ OC1(Cl)CCC(OC(F)(F)F)C1 + Cl", "type": "chlorination of a saturated carbon", "delta_h_kj_per_mol": -142}
{"reaction": "OC1CCC(c2cccs2)C1 + ClCl ⇌ OC1CCC(c2sccc2Cl)C1 + Cl", "type": "chlorination of the aromatic ring", "delta_h_kj_per_mol": -120}
{"reaction": "OCC1CCC(C(F)(F)F)C1 + C ⇌ CC1CCC(CO)C1 + FC(F)F", "type": "exchange of groups with methane", "delta_h_kj_per_mol": 44}